Isomers, computed (isolated molecules, 298.15 K)

C13H15NO2 (±0.3 kcal/mol)

isomer: ΔH relative to the lowest isomer listed (kcal/mol)
O=[N+]([O-])c1ccc([C@@H]2C[C@H]2C2CCC2)cc1: 0.0
O=[N+]([O-])c1ccc([C@@H]2C[C@@H]2C2CCC2)cc1: 1.1

C5H6N2O2 (±0.4 kcal/mol)

CC(=O)c1coc(N)n1: 0.0
OCc1ccc(O)nn1: 19.5
COc1ccc(O)nn1: 22.8
CC(=O)c1cc(N)on1: 26.5
NCc1cc(C=O)no1: 39.9
NCc1cc(C=O)on1: 41.1

C11H13NO3 (±0.2 kcal/mol)

O=C(Oc1cccnc1)[C@@H]1CCC[C@@H]1O: 0.0
O=C(Oc1cccnc1)[C@@H]1CCC[C@H]1O: 0.9

C8H11NO (±0.2 kcal/mol)

C=CC/C=C/C=C\C(N)=O: 0.0
C=CC/C=C\C=C/C(N)=O: 2.0